**Electron affinities of radicals, computed (isolated molecules, 298.15 K, ±2 kJ/mol)**

| radical | anion | electron affinity (kJ/mol) |
| --- | --- | --- |
| COC(=O)COC(=O)[C](O)S | COC(=O)COC(=O)[C-](O)S | 153 |
| COC(=O)[CH]OC(=O)C(O)S | COC(=O)[CH-]OC(=O)C(O)S | 219 |
| [O]CC1CN(C=O)CCO1 | O=CN1CCOC(C[O-])C1 | 232 |
| COC(=O)COC(=O)C(O)[S] | COC(=O)COC(=O)C(O)[S-] | 275 |